# Conformers, computed (gas phase, atoms numbered as in the SMILES, hydrogens last, from a machine-learned potential, ±0.1 kcal/mol)

## C=C[C@@H](OC)O/C=C\N(C)C

conformer  shape                                                                                        relative energy (kcal/mol)
1          C1-C2-C3-O4 9°; C2-C3-O4-C5 -174°; C2-C3-O6-C7 -62°; C3-O6-C7-C8 -174°; C7-C8-N9-C10 41°     0.00
2          C1-C2-C3-O4 -141°; C2-C3-O4-C5 -174°; C2-C3-O6-C7 -67°; C3-O6-C7-C8 167°; C7-C8-N9-C10 158°  0.39
3          C1-C2-C3-O4 25°; C2-C3-O4-C5 70°; C2-C3-O6-C7 170°; C3-O6-C7-C8 168°; C7-C8-N9-C10 -165°     0.77
4          C1-C2-C3-O4 124°; C2-C3-O4-C5 -173°; C2-C3-O6-C7 -64°; C3-O6-C7-C8 153°; C7-C8-N9-C10 150°   0.95
5          C1-C2-C3-O4 114°; C2-C3-O4-C5 -80°; C2-C3-O6-C7 171°; C3-O6-C7-C8 -141°; C7-C8-N9-C10 -19°   2.01

## C#CC[C@@](O)(C#N)C(=O)OC

conformer  shape                                                                                                        relative energy (kcal/mol)
1          C2-C3-C4-O5 68°; C3-C4-O5-H15 -125°; C3-C4-C8-O9 124°; C4-C8-O10-C11 179°; hydrogen bond O5-H···O9 2.02 Å    0.00
2          C2-C3-C4-O5 -60°; C3-C4-O5-H15 -134°; C3-C4-C8-O9 127°; C4-C8-O10-C11 -177°; hydrogen bond O5-H···O9 2.04 Å  1.90
3          C2-C3-C4-O5 -176°; C3-C4-O5-H15 -107°; C3-C4-C8-O9 99°; C4-C8-O10-C11 177°; hydrogen bond O5-H···O9 2.01 Å   2.08
4          C2-C3-C4-O5 63°; C3-C4-O5-H15 -153°; C3-C4-C8-O9 -42°; C4-C8-O10-C11 179°                                    2.97
5          C2-C3-C4-O5 -63°; C3-C4-O5-H15 -170°; C3-C4-C8-O9 -22°; C4-C8-O10-C11 177°                                   3.54